Calculated conformers (gas phase, atoms numbered as in the SMILES, hydrogens last, ±0.1 kcal/mol):

C[C@H]1C[C@@H]2CCN[C@]2(N(C(=O)c2ccccc2)C(C)(C)C)O1

conformer	shape	ΔE (kcal/mol)
1	N7-C8-N9-C10 74°; C8-N9-C10-O11 -24°; N9-C10-C12-C13 -39°; C8-N9-C18-C19 38°; hydrogen bond N7-H···O11 2.16 Å	0.00
2	N7-C8-N9-C10 -167°; C8-N9-C10-O11 -38°; N9-C10-C12-C13 -31°; C8-N9-C18-C19 159°	0.79
3	N7-C8-N9-C10 139°; C8-N9-C10-O11 -138°; N9-C10-C12-C13 -148°; C8-N9-C18-C19 -35°	1.59

C[C@H]1C[C@H]2CCN[C@]2(OC(=O)N2CCCCC2)O[C@H]1C=O

conformer	shape	ΔE (kcal/mol)
1	N7-C8-O9-C10 -52°; C8-O9-C10-O11 1°; O9-C10-N12-C13 -180°; O18-C19-C20-O21 148°; C1 on C2 equatorial; C5 on C4 equatorial; N7 on C8 equatorial; O9 on C8 axial; C20 on C19 axial; hydrogen bond N7-H···O11 2.09 Å	0.00
2	N7-C8-O9-C10 -62°; C8-O9-C10-O11 12°; O9-C10-N12-C13 -7°; O18-C19-C20-O21 -178°; hydrogen bond N7-H···O11 2.14 Å	0.03
3	N7-C8-O9-C10 -61°; C8-O9-C10-O11 11°; O9-C10-N12-C13 -168°; O18-C19-C20-O21 -173°; hydrogen bond N7-H···O11 2.14 Å	0.14
4	N7-C8-O9-C10 -50°; C8-O9-C10-O11 -2°; O9-C10-N12-C13 1°; O18-C19-C20-O21 148°; C1 on C2 equatorial; C5 on C4 equatorial; N7 on C8 equatorial; O9 on C8 axial; C20 on C19 axial; hydrogen bond N7-H···O11 2.10 Å	0.38
5	N7-C8-O9-C10 -51°; C8-O9-C10-O11 2°; O9-C10-N12-C13 178°; O18-C19-C20-O21 147°; C1 on C2 equatorial; C5 on C4 equatorial; N7 on C8 equatorial; O9 on C8 axial; C20 on C19 axial; hydrogen bond N7-H···O11 2.08 Å	1.29